Computed positions (Å), a relaxed molecule. Atoms in the order of the SMILES, hydrogens last

atom x y z
C1 -3.323 1.071 0.445
C2 -2.394 0.303 0.448
C3 -1.249 -0.586 0.440
Br4 -1.739 -2.281 -0.416
C5 -0.061 0.032 -0.277
S6 1.404 -1.007 -0.020
C7 2.575 0.216 -0.618
O8 1.566 -1.082 1.452
H9 -4.150 1.735 0.449
H10 -0.960 -0.864 1.451
H11 -0.252 0.141 -1.343
H12 0.153 1.003 0.174
H13 3.564 -0.222 -0.514
H14 2.494 1.111 -0.005
H15 2.372 0.430 -1.666

SMILES: C#C[C@@H](Br)C[S@@](C)=O